Conformers (computed, isolated molecules, atoms numbered as in the SMILES, hydrogens last, from a machine-learned potential, ±0.004 eV)

C#C[C@H]1CC[C@H](C2CCC2)C1=O:

| conformer | shape | energy above the lowest (eV) |
| --- | --- | --- |
| 1 | C5-C6-C7-C8 66° | 0.000 |
| 2 | C5-C6-C7-C8 -57° | 0.009 |
| 3 | C5-C6-C7-C8 180° | 0.016 |
| 4 | C5-C6-C7-C8 176° | 0.021 |
| 5 | C5-C6-C7-C8 167° | 0.042 |

C=C[C@H](CF)OC/C=C\COC:

| conformer | shape | energy above the lowest (eV) |
| --- | --- | --- |
| 1 | C1-C2-C3-C4 -115°; C2-C3-C4-F5 172°; C2-C3-O6-C7 -74°; C3-O6-C7-C8 -72°; O6-C7-C8-C9 120° | 0.000 |
| 2 | C1-C2-C3-C4 -120°; C2-C3-C4-F5 -53°; C2-C3-O6-C7 -63°; C3-O6-C7-C8 -62°; O6-C7-C8-C9 -43° | 0.015 |
| 3 | C1-C2-C3-C4 -120°; C2-C3-C4-F5 64°; C2-C3-O6-C7 -72°; C3-O6-C7-C8 179°; O6-C7-C8-C9 -127° | 0.021 |
| 4 | C1-C2-C3-C4 -119°; C2-C3-C4-F5 172°; C2-C3-O6-C7 -74°; C3-O6-C7-C8 -179°; O6-C7-C8-C9 -151° | 0.043 |
| 5 | C1-C2-C3-C4 -119°; C2-C3-C4-F5 63°; C2-C3-O6-C7 -71°; C3-O6-C7-C8 -177°; O6-C7-C8-C9 -124° | 0.044 |

C#CCC[SiH2]CCl:

| conformer | shape | energy above the lowest (eV) |
| --- | --- | --- |
| 1 | C2-C3-C4-Si5 -64°; C3-C4-Si5-C6 79°; C4-Si5-C6-Cl7 59° | 0.000 |
| 2 | C2-C3-C4-Si5 -177°; C3-C4-Si5-C6 -52°; C4-Si5-C6-Cl7 -54° | 0.013 |
| 3 | C2-C3-C4-Si5 70°; C3-C4-Si5-C6 -63°; C4-Si5-C6-Cl7 -176° | 0.019 |
| 4 | C2-C3-C4-Si5 58°; C3-C4-Si5-C6 162°; C4-Si5-C6-Cl7 -60° | 0.020 |
| 5 | C2-C3-C4-Si5 -179°; C3-C4-Si5-C6 -180°; C4-Si5-C6-Cl7 60° | 0.030 |

NC(=O)ONc1ncc(C(=O)c2nc(CCO)n[nH]2)o1:

| conformer | shape | energy above the lowest (eV) |
| --- | --- | --- |
| 1 | H21-N1-C2-O3 -6°; N1-C2-O4-N5 -174°; C2-O4-N5-C6 103°; O4-N5-C6-N7 -162°; C8-C9-C10-O11 -6°; hydrogen bond N1-H···O17 1.93 Å; hydrogen bond O17-H···N13 1.95 Å | 0.000 |
| 2 | H21-N1-C2-O3 -164°; N1-C2-O4-N5 -173°; C2-O4-N5-C6 75°; O4-N5-C6-N7 18°; C8-C9-C10-O11 177°; hydrogen bond O17-H···N13 2.09 Å | 0.177 |
| 3 | H21-N1-C2-O3 -12°; N1-C2-O4-N5 -176°; C2-O4-N5-C6 69°; O4-N5-C6-N7 -161°; C8-C9-C10-O11 179°; hydrogen bond O17-H···N18 2.16 Å | 0.184 |
| 4 | H21-N1-C2-O3 -164°; N1-C2-O4-N5 -174°; C2-O4-N5-C6 73°; O4-N5-C6-N7 18°; C8-C9-C10-O11 0°; hydrogen bond O17-H···N13 2.04 Å | 0.258 |

O=C(/C=C/CO)OC[SiH3]:

| conformer | shape | energy above the lowest (eV) |
| --- | --- | --- |
| 1 | O1-C2-C3-C4 -2°; C3-C4-C5-O6 -4°; C4-C5-O6-H14 -66°; O1-C2-O7-C8 1°; C2-O7-C8-Si9 179° | 0.000 |
| 2 | O1-C2-C3-C4 0°; C3-C4-C5-O6 0°; C4-C5-O6-H14 -180°; O1-C2-O7-C8 0°; C2-O7-C8-Si9 -180° | 0.006 |
| 3 | O1-C2-C3-C4 0°; C3-C4-C5-O6 -3°; C4-C5-O6-H14 -65°; O1-C2-O7-C8 0°; C2-O7-C8-Si9 -87° | 0.012 |
| 4 | O1-C2-C3-C4 1°; C3-C4-C5-O6 0°; C4-C5-O6-H14 180°; O1-C2-O7-C8 0°; C2-O7-C8-Si9 -86° | 0.019 |
| 5 | O1-C2-C3-C4 -179°; C3-C4-C5-O6 -124°; C4-C5-O6-H14 60°; O1-C2-O7-C8 0°; C2-O7-C8-Si9 -179° | 0.046 |

O=C(/C=C\CO)OC[SiH3]:

| conformer | shape | energy above the lowest (eV) |
| --- | --- | --- |
| 1 | O1-C2-C3-C4 7°; C3-C4-C5-O6 -62°; C4-C5-O6-H14 71°; O1-C2-O7-C8 0°; C2-O7-C8-Si9 178°; hydrogen bond O6-H···O1 1.93 Å | 0.000 |
| 2 | O1-C2-C3-C4 11°; C3-C4-C5-O6 -67°; C4-C5-O6-H14 72°; O1-C2-O7-C8 -1°; C2-O7-C8-Si9 -87°; hydrogen bond O6-H···O1 1.96 Å | 0.009 |
| 3 | O1-C2-C3-C4 -11°; C3-C4-C5-O6 66°; C4-C5-O6-H14 -71°; O1-C2-O7-C8 -1°; C2-O7-C8-Si9 -88°; hydrogen bond O6-H···O1 1.95 Å | 0.011 |
| 4 | O1-C2-C3-C4 1°; C3-C4-C5-O6 180°; C4-C5-O6-H14 -180°; O1-C2-O7-C8 0°; C2-O7-C8-Si9 -175° | 0.044 |